**Computed bond dissociation enthalpies (isolated molecules, 298.15 K, from a machine-learned potential, ±0.5 kcal/mol)**

COC(=O)c1cc(CC(=O)O)[nH]n1:

bond	radicals formed	bond dissociation enthalpy (kcal/mol)
C-C	[CH2]c1cc(C(=O)OC)n[nH]1 + O=[C]O	81.3
C-H	COC(=O)c1cc([CH]C(=O)O)[nH]n1 + [H] (hydrogen atom)	81.4
C-O	[CH3] (methyl radical) + [O]C(=O)c1cc(CC(=O)O)[nH]n1	87.8
C-H	[CH2]OC(=O)c1cc(CC(=O)O)[nH]n1 + [H] (hydrogen atom)	99.1
C-O	C[O] (methoxy radical) + O=[C]c1cc(CC(=O)O)[nH]n1	99.7
C-C	COC(=O)c1c[c][nH]n1 + [CH2]C(=O)O	107.8
N-H	COC(=O)C1=N[N]C(CC(=O)O)=C1 + [H] (hydrogen atom)	109.7
C-O	COC(=O)c1cc(C[C]=O)[nH]n1 + [OH] (hydroxyl radical)	110.8
C-C	CO[C]=O + O=C(O)Cc1c[c]n[nH]1	111.1
O-H	COC(=O)c1cc(CC([O])=O)[nH]n1 + [H] (hydrogen atom)	111.9
C-H	COC(=O)c1[c]c(CC(=O)O)[nH]n1 + [H] (hydrogen atom)	121.8

CC(=O)OCS(N)(=O)=O:

bond	radicals formed	bond dissociation enthalpy (kcal/mol)
C-S	[CH2]OC(C)=O + N[S](=O)=O	70.4
N-S	CC(=O)OC[S](=O)=O + [NH2] (amino radical)	77.9
C-O	CC([O])=O + [CH2]S(N)(=O)=O	87.2
C-C	[CH3] (methyl radical) + NS(=O)(=O)CO[C]=O	96.6
C-H	[CH2]C(=O)OCS(N)(=O)=O + [H] (hydrogen atom)	98.9
C-H	CC(=O)O[CH]S(N)(=O)=O + [H] (hydrogen atom)	99.1
C-O	C[C]=O (acetyl radical) + NS(=O)(=O)C[O]	100.0
N-H	CC(=O)OCS([NH])(=O)=O + [H] (hydrogen atom)	108.3

COC(=O)c1cc(S(C)(=O)=O)[nH]n1:

bond	radicals formed	bond dissociation enthalpy (kcal/mol)
C-S	COC(=O)c1cc([S](=O)=O)[nH]n1 + [CH3] (methyl radical)	73.7
C-S	COC(=O)c1c[c][nH]n1 + C[S](=O)=O	86.8
C-O	[CH3] (methyl radical) + CS(=O)(=O)c1cc(C([O])=O)n[nH]1	89.2
C-H	[CH2]OC(=O)c1cc(S(C)(=O)=O)[nH]n1 + [H] (hydrogen atom)	99.5
C-O	C[O] (methoxy radical) + CS(=O)(=O)c1cc([C]=O)n[nH]1	100.6
C-H	[CH2]S(=O)(=O)c1cc(C(=O)OC)n[nH]1 + [H] (hydrogen atom)	104.3
C-C	CO[C]=O + CS(=O)(=O)c1c[c]n[nH]1	110.7
N-H	COC(=O)C1=N[N]C(S(C)(=O)=O)=C1 + [H] (hydrogen atom)	112.9
C-H	COC(=O)c1[c]c(S(C)(=O)=O)[nH]n1 + [H] (hydrogen atom)	123.1

C=Cc1ccnc(C#N)n1:

bond	radicals formed	bond dissociation enthalpy (kcal/mol)
C-H	C=[C]c1ccnc(C#N)n1 + [H] (hydrogen atom)	107.2
C-H	C=Cc1c[c]nc(C#N)n1 + [H] (hydrogen atom)	108.1
C-H	[CH]=Cc1ccnc(C#N)n1 + [H] (hydrogen atom)	111.8
C-C	[CH]=C (vinyl radical) + N#Cc1n[c]ccn1	114.2
C-H	C=Cc1[c]cnc(C#N)n1 + [H] (hydrogen atom)	114.9
C-C	C=Cc1ccn[c]n1 + [C]#N	125.0

C=CN1CCC(C(=O)OC)CC1:

bond	radicals formed	bond dissociation enthalpy (kcal/mol)
C-O	C=CN1CCC(C([O])=O)CC1 + [CH3] (methyl radical)	87.6
C-H	C=CN1[CH]CC(C(=O)OC)CC1 + [H] (hydrogen atom)	91.3
C-H	C=CN1CC[C](C(=O)OC)CC1 + [H] (hydrogen atom)	91.3
C-C	C=CN1CC[CH]CC1 + CO[C]=O	93.0
C-N	[CH]=C (vinyl radical) + COC(=O)C1CC[N]CC1	97.4
C-H	[CH2]OC(=O)C1CCN(C=C)CC1 + [H] (hydrogen atom)	99.4
C-O	C=CN1CCC([C]=O)CC1 + C[O] (methoxy radical)	100.3
C-H	C=CN1C[CH]C(C(=O)OC)CC1 + [H] (hydrogen atom)	100.7
C-H	C=[C]N1CCC(C(=O)OC)CC1 + [H] (hydrogen atom)	107.1
C-H	[CH]=CN1CCC(C(=O)OC)CC1 + [H] (hydrogen atom)	112.4

CN=C(C)P(C)C:

bond	radicals formed	bond dissociation enthalpy (kcal/mol)
C-P	C[C]=NC + C[P]C	67.6
C-N	[CH3] (methyl radical) + CC(=[N])P(C)C	68.3
C-P	CN=C(C)[P]C + [CH3] (methyl radical)	71.3
C-C	CN=[C]P(C)C + [CH3] (methyl radical)	82.1
C-H	[CH2]N=C(C)P(C)C + [H] (hydrogen atom)	87.5
C-H	[CH2]C(=NC)P(C)C + [H] (hydrogen atom)	92.3
C-H	[CH2]P(C)C(C)=NC + [H] (hydrogen atom)	97.7

O=C(O)c1cncnc1:

bond	radicals formed	bond dissociation enthalpy (kcal/mol)
C-C	O=[C]O + [c]1cncnc1	106.4
C-H	O=C(O)c1[c]ncnc1 + [H] (hydrogen atom)	108.7
C-H	O=C(O)c1cn[c]nc1 + [H] (hydrogen atom)	109.3
C-O	O=[C]c1cncnc1 + [OH] (hydroxyl radical)	110.2
O-H	[O]C(=O)c1cncnc1 + [H] (hydrogen atom)	111.3

NNC1CCC1Cl:

bond	radicals formed	bond dissociation enthalpy (kcal/mol)
N-N	[NH2] (amino radical) + [NH]C1CCC1Cl	65.0
C-N	[NH]N + ClC1[CH]CC1	70.6
N-H	N[N]C1CCC1Cl + [H] (hydrogen atom)	79.1
N-H	[NH]NC1CCC1Cl + [H] (hydrogen atom)	80.8
C-Cl	NNC1[CH]CC1 + [Cl] (chlorine atom)	88.3
C-H	NN[C]1CCC1Cl + [H] (hydrogen atom)	91.7
C-H	NNC1CC[C]1Cl + [H] (hydrogen atom)	98.0
C-H	NNC1C[CH]C1Cl + [H] (hydrogen atom)	99.6
C-H	NNC1[CH]CC1Cl + [H] (hydrogen atom)	101.5